## Bonds broken and formed, computed (gas phase, 298.15 K, bond dissociation enthalpies in kJ/mol, machine-learned potential, ±2 kJ/mol)

NCOC(=O)CC1CC1 + ClCl → ClC1CC1 + NCOC(=O)CCl: ΔH -65.7 kJ/mol
  broken: C-C in NCOC(=O)CC1CC1 395.7, Cl-Cl in ClCl 242.0
  formed: C-Cl in ClC1CC1 383.8, C-Cl in NCOC(=O)CCl 319.6